Bond dissociation enthalpies (computed, isolated molecules, 298.15 K, from a machine-learned potential, ±0.5 kcal/mol)

**O=C(OC1CCCO1)c1cccnn1**

| bond | radicals formed | bond dissociation enthalpy (kcal/mol) |
| --- | --- | --- |
| C-O | O=[C]c1cccnn1 + [O]C1CCCO1 | 99.4 |
| C-O | [O]C(=O)c1cccnn1 + [CH]1CCCO1 | 92.6 |
| C-C | O=[C]OC1CCCO1 + [c]1cccnn1 | 99.6 |
| C-H | O=C(O[C]1CCCO1)c1cccnn1 + [H] | 99.5 |
| C-H | O=C(OC1[CH]CCO1)c1cccnn1 + [H] | 99.7 |
| C-H | O=C(OC1C[CH]CO1)c1cccnn1 + [H] | 98.8 |
| C-H | O=C(OC1CC[CH]O1)c1cccnn1 + [H] | 95.5 |
| C-H | O=C(OC1CCCO1)c1[c]ccnn1 + [H] | 113.6 |
| C-H | O=C(OC1CCCO1)c1c[c]cnn1 + [H] | 111.8 |
| C-H | O=C(OC1CCCO1)c1cc[c]nn1 + [H] | 109.3 |

**Fc1ccnc(C2CC2)c1**

| bond | radicals formed | bond dissociation enthalpy (kcal/mol) |
| --- | --- | --- |
| C-F | [F] + [c]1ccnc(C2CC2)c1 | 124.7 |
| C-C | Fc1c[c]ncc1 + [CH]1CC1 | 109.9 |
| C-H | Fc1[c]cnc(C2CC2)c1 + [H] | 116.2 |
| C-H | Fc1c[c]nc(C2CC2)c1 + [H] | 105.7 |
| C-H | Fc1ccnc([C]2CC2)c1 + [H] | 99.9 |
| C-H | Fc1ccnc(C2[CH]C2)c1 + [H] | 108.5 |
| C-H | Fc1[c]c(C2CC2)ncc1 + [H] | 113.8 |

**COc1ccc2cccc(C(=O)O)c2c1**

| bond | radicals formed | bond dissociation enthalpy (kcal/mol) |
| --- | --- | --- |
| C-O | [CH3] + [O]c1ccc2cccc(C(=O)O)c2c1 | 65.8 |
| C-O | C[O] + O=C(O)c1cccc2cc[c]cc12 | 103.8 |
| C-C | COc1ccc2ccc[c]c2c1 + O=[C]O | 105.8 |
| C-O | COc1ccc2cccc([C]=O)c2c1 + [OH] | 107.3 |
| C-H | [CH2]Oc1ccc2cccc(C(=O)O)c2c1 + [H] | 98.4 |
| C-H | COc1[c]cc2cccc(C(=O)O)c2c1 + [H] | 114.8 |
| C-H | COc1c[c]c2cccc(C(=O)O)c2c1 + [H] | 113.2 |
| C-H | COc1ccc2[c]ccc(C(=O)O)c2c1 + [H] | 112.9 |
| C-H | COc1ccc2c[c]cc(C(=O)O)c2c1 + [H] | 113.5 |
| C-H | COc1ccc2cc[c]c(C(=O)O)c2c1 + [H] | 112.9 |
| O-H | COc1ccc2cccc(C([O])=O)c2c1 + [H] | 108.3 |
| C-H | COc1[c]c2c(C(=O)O)cccc2cc1 + [H] | 112.1 |

**C=C(C)c1cc(-c2ccncc2)[nH]n1**

| bond | radicals formed | bond dissociation enthalpy (kcal/mol) |
| --- | --- | --- |
| C-C | C=[C]c1cc(-c2ccncc2)[nH]n1 + [CH3] | 99.0 |
| C-C | C=[C]C + [c]1cc(-c2ccncc2)[nH]n1 | 120.4 |
| C-C | C=C(C)c1c[c][nH]n1 + [c]1ccncc1 | 124.7 |
| C-H | [CH]=C(C)c1cc(-c2ccncc2)[nH]n1 + [H] | 112.1 |
| C-H | [CH2]C(=C)c1cc(-c2ccncc2)[nH]n1 + [H] | 89.5 |
| C-H | C=C(C)c1[c]c(-c2ccncc2)[nH]n1 + [H] | 119.9 |
| C-H | C=C(C)c1cc(-c2[c]cncc2)[nH]n1 + [H] | 112.2 |
| C-H | C=C(C)c1cc(-c2c[c]ncc2)[nH]n1 + [H] | 107.5 |
| N-H | C=C(C)C1=N[N]C(c2ccncc2)=C1 + [H] | 96.6 |

**NC1CCCC1**

| bond | radicals formed | bond dissociation enthalpy (kcal/mol) |
| --- | --- | --- |
| C-N | [NH2] + [CH]1CCCC1 | 83.7 |
| N-H | [NH]C1CCCC1 + [H] | 100.8 |
| C-H | N[C]1CCCC1 + [H] | 90.3 |
| C-H | NC1[CH]CCC1 + [H] | 97.3 |
| C-H | NC1C[CH]CC1 + [H] | 96.6 |

**C=CCCNC(=O)C(N)Cl**

| bond | radicals formed | bond dissociation enthalpy (kcal/mol) |
| --- | --- | --- |
| C-C | [CH]=C + [CH2]CNC(=O)C(N)Cl | 101.5 |
| C-C | [CH2]C=C + [CH2]NC(=O)C(N)Cl | 69.7 |
| C-N | [CH2]CC=C + [NH]C(=O)C(N)Cl | 98.6 |
| C-N | C=CCC[NH] + NC(Cl)[C]=O | 100.6 |
| C-C | C=CCCN[C]=O + N[CH]Cl | 82.9 |
| C-N | C=CCCNC(=O)[CH]Cl + [NH2] | 83.4 |
| C-Cl | C=CCCNC(=O)[CH]N + [Cl] | 69.8 |
| C-H | [CH]=CCCNC(=O)C(N)Cl + [H] | 110.6 |
| C-H | C=[C]CCNC(=O)C(N)Cl + [H] | 108.8 |
| C-H | C=C[CH]CNC(=O)C(N)Cl + [H] | 90.8 |
| C-H | C=CC[CH]NC(=O)C(N)Cl + [H] | 94.5 |
| N-H | C=CCC[N]C(=O)C(N)Cl + [H] | 108.3 |
| C-H | C=CCCNC(=O)[C](N)Cl + [H] | 85.2 |
| N-H | C=CCCNC(=O)C([NH])Cl + [H] | 104.0 |

**CCCC(N)CC#N**

| bond | radicals formed | bond dissociation enthalpy (kcal/mol) |
| --- | --- | --- |
| C-C | [CH3] + [CH2]CC(N)CC#N | 89.1 |
| C-C | [CH2]C + [CH2]C(N)CC#N | 89.3 |
| C-C | [CH2]CC + N#CC[CH]N | 83.1 |
| C-N | CCC[CH]CC#N + [NH2] | 87.8 |
| C-C | CCC[CH]N + [CH2]C#N | 77.9 |
| C-C | [CH2]C(N)CCC + [C]#N | 122.7 |
| C-H | [CH2]CCC(N)CC#N + [H] | 101.6 |
| C-H | C[CH]CC(N)CC#N + [H] | 98.5 |
| C-H | CC[CH]C(N)CC#N + [H] | 99.7 |
| C-H | CCC[C](N)CC#N + [H] | 91.8 |
| N-H | CCCC([NH])CC#N + [H] | 101.3 |
| C-H | CCCC(N)[CH]C#N + [H] | 94.4 |